Calculated tautomers (gas phase, 298.15 K, from a machine-learned potential, ±0.4 kcal/mol)

| tautomer A | tautomer B | ΔH (A to B) (kcal/mol) | ΔG (A to B) (kcal/mol) |
| --- | --- | --- | --- |
| N=C(O)CSCS | NC(=O)CSCS | -12.3 | -12.2 |
| NC(O)=CSCS | NC(=O)CSCS | -19.4 | -18.8 |
| CC(=O)CCC(=O)O | C=C(O)CCC(=O)O | 11.7 | 12.7 |
| CC(O)=CCC(=O)O | C=C(O)CCC(=O)O | 2.0 | 2.1 |
| CC(O)=CC=C(O)O | C=C(O)CCC(=O)O | -19.5 | -19.0 |
| C=C(O)CC=C(O)O | C=C(O)CCC(=O)O | -24.6 | -24.5 |
| C=C(O)OC1CCNC1 | CC(=O)OC1CCNC1 | -25.3 | -26.1 |
| CNC1=NOC(=N)C1 | CNc1cc(N)on1 | -5.8 | -5.7 |
| CN=c1cc(N)o[nH]1 | CNc1cc(N)on1 | -17.2 | -16.7 |
| CN=C1CC(=N)ON1 | CNc1cc(N)on1 | -17.2 | -16.9 |
| CNc1cc(=N)o[nH]1 | CNc1cc(N)on1 | -14.6 | -14.9 |
| C=C(O)C(=C)C1CO1 | C=C(C(C)=O)C1CO1 | -11.3 | -11.9 |
| CC(O)=NC(C)=NO | CC(=O)NC(C)N=O | 11.5 | 10.9 |
| C=C(O)NC(C)N=O | CC(=O)NC(C)N=O | -24.2 | -24.9 |
| CC(=O)N=C(C)NO | CC(=O)NC(C)N=O | 8.5 | 8.1 |
| C=C(O)N=C(C)NO | CC(=O)NC(C)N=O | -10.4 | -11.5 |
| C#CCOC(O)=NC | C#CCOC(=O)NC | -18.9 | -19.3 |
| CCC(N)C(O)=NCN | CCC(N)C(=O)NCN | -13.8 | -13.8 |
| CCC(=N)C(O)NCN | CCC(N)C(=O)NCN | -21.2 | -21.1 |
| CC=C(N)C(O)NCN | CCC(N)C(=O)NCN | -25.4 | -24.9 |
| CCC(N)=C(O)NCN | CCC(N)C(=O)NCN | -24.2 | -24.4 |
| CCCNC(O)=NCS | CCCNC(=O)NCS | -15.5 | -15.5 |
| CCCN=C(O)NCS | CCCNC(=O)NCS | -16.6 | -16.8 |
| CC#CC1CCC=C1O | CC#CC1CCCC1=O | -10.0 | -10.2 |
| CC#CC1=C(O)CCC1 | CC#CC1CCCC1=O | -3.2 | -3.3 |
| C#CC(C(=O)O)=C(O)O | C#CC(C(=O)O)C(=O)O | 2.7 | 1.7 |
| CC(O)=Nc1csnn1 | CC(=O)Nc1csnn1 | -7.1 | -8.1 |
| C=C(O)Nc1csnn1 | CC(=O)Nc1csnn1 | -25.7 | -26.1 |